**Calculated bonds broken and formed (isolated molecules, 298.15 K, bond dissociation enthalpies in kJ/mol, ±2 kJ/mol)**

CCc1cc(C(=O)O)cc([N+](=O)[O-])c1 + hydrogen bromide (Br) → CCc1cc(Br)cc(C(=O)O)c1 + O=[NH+][O-]: ΔH 32.6 kJ/mol
  broken: C-N in CCc1cc(C(=O)O)cc([N+](=O)[O-])c1 305.1, Br-H in hydrogen bromide (Br) 364.7
  formed: C-Br in CCc1cc(Br)cc(C(=O)O)c1 342.7, N-H in O=[NH+][O-] 294.5

CCc1cc(Cl)cc(C#N)c1 + water (O) → methanol (CO) + Cc1cc(Cl)cc(C#N)c1: ΔH 62.2 kJ/mol
  broken: C-C in CCc1cc(Cl)cc(C#N)c1 327.8, O-H in water (O) 496.4
  formed: C-O in methanol (CO) 384.1, C-H in Cc1cc(Cl)cc(C#N)c1 377.9